Calculated conformers (gas phase, atoms numbered as in the SMILES, hydrogens last, ±0.1 kcal/mol):

CC(C)CC(=O)c1cccc(CN)c1:

| conformer | shape | ΔE (kcal/mol) |
| --- | --- | --- |
| 1 | C1-C2-C4-C5 -167°; C2-C4-C5-O6 8°; C4-C5-C7-C8 179°; C10-C11-C12-N13 -138°; C11-C12-N13-H29 67° | 0.00 |
| 2 | C1-C2-C4-C5 -166°; C2-C4-C5-O6 6°; C4-C5-C7-C8 -3°; C10-C11-C12-N13 -45°; C11-C12-N13-H29 176° | 0.03 |
| 3 | C1-C2-C4-C5 70°; C2-C4-C5-O6 10°; C4-C5-C7-C8 -1°; C10-C11-C12-N13 43°; C11-C12-N13-H29 -176° | 0.03 |
| 4 | C1-C2-C4-C5 71°; C2-C4-C5-O6 8°; C4-C5-C7-C8 178°; C10-C11-C12-N13 -43°; C11-C12-N13-H29 -67° | 0.30 |
| 5 | C1-C2-C4-C5 -168°; C2-C4-C5-O6 11°; C4-C5-C7-C8 -7°; C10-C11-C12-N13 -92°; C11-C12-N13-H29 57° | 0.35 |

CC(C)CC(=O)c1cccc(Cl)c1:

| conformer | shape | ΔE (kcal/mol) |
| --- | --- | --- |
| 1 | C1-C2-C4-C5 -168°; C2-C4-C5-O6 10°; C4-C5-C7-C8 174° | 0.00 |
| 2 | C1-C2-C4-C5 69°; C2-C4-C5-O6 10°; C4-C5-C7-C8 -6° | 0.08 |
| 3 | C1-C2-C4-C5 62°; C2-C4-C5-O6 -104°; C4-C5-C7-C8 -172° | 0.31 |
| 4 | C1-C2-C4-C5 65°; C2-C4-C5-O6 -101°; C4-C5-C7-C8 7° | 0.47 |
| 5 | C1-C2-C4-C5 173°; C2-C4-C5-O6 -70°; C4-C5-C7-C8 173° | 0.94 |

CC(C)CC(=O)c1cccc(O)c1:

| conformer | shape | ΔE (kcal/mol) |
| --- | --- | --- |
| 1 | C1-C2-C4-C5 -69°; C2-C4-C5-O6 -10°; C4-C5-C7-C8 5°; C10-C11-O12-H26 -180° | 0.00 |
| 2 | C1-C2-C4-C5 63°; C2-C4-C5-O6 -103°; C4-C5-C7-C8 7°; C10-C11-O12-H26 179° | 0.32 |
| 3 | C1-C2-C4-C5 -70°; C2-C4-C5-O6 -10°; C4-C5-C7-C8 -175°; C10-C11-O12-H26 0° | 0.75 |
| 4 | C1-C2-C4-C5 70°; C2-C4-C5-O6 8°; C4-C5-C7-C8 -3°; C10-C11-O12-H26 0° | 0.85 |
| 5 | C1-C2-C4-C5 -168°; C2-C4-C5-O6 11°; C4-C5-C7-C8 174°; C10-C11-O12-H26 179° | 0.98 |

CC(C)CC(=O)c1cccc([N+](=O)[O-])c1:

| conformer | shape | ΔE (kcal/mol) |
| --- | --- | --- |
| 1 | C1-C2-C4-C5 69°; C2-C4-C5-O6 10°; C4-C5-C7-C8 175°; C10-C11-N12-O13 179° | 0.00 |
| 2 | C1-C2-C4-C5 -174°; C2-C4-C5-O6 -103°; C4-C5-C7-C8 -174°; C10-C11-N12-O13 -1° | 0.26 |
| 3 | C1-C2-C4-C5 -167°; C2-C4-C5-O6 8°; C4-C5-C7-C8 -5°; C10-C11-N12-O13 -180° | 0.68 |
| 4 | C1-C2-C4-C5 -64°; C2-C4-C5-O6 -72°; C4-C5-C7-C8 174°; C10-C11-N12-O13 178° | 0.87 |
| 5 | C1-C2-C4-C5 62°; C2-C4-C5-O6 -104°; C4-C5-C7-C8 9°; C10-C11-N12-O13 1° | 1.07 |

CC(C)c1cccc(C(=O)CBr)c1:

| conformer | shape | ΔE (kcal/mol) |
| --- | --- | --- |
| 1 | C1-C2-C4-C5 -115°; C7-C8-C9-O10 1°; C8-C9-C11-Br12 -75° | 0.00 |
| 2 | C1-C2-C4-C5 -120°; C7-C8-C9-O10 -179°; C8-C9-C11-Br12 -76° | 0.13 |
| 3 | C1-C2-C4-C5 61°; C7-C8-C9-O10 178°; C8-C9-C11-Br12 -76° | 0.17 |
| 4 | C1-C2-C4-C5 64°; C7-C8-C9-O10 -1°; C8-C9-C11-Br12 -75° | 0.21 |
| 5 | C1-C2-C4-C5 -119°; C7-C8-C9-O10 -178°; C8-C9-C11-Br12 179° | 1.43 |

CC(C)c1cccc(C(=O)CC#N)c1:

| conformer | shape | ΔE (kcal/mol) |
| --- | --- | --- |
| 1 | C1-C2-C4-C5 -117°; C7-C8-C9-O10 -4°; C8-C9-C11-C12 -62° | 0.00 |
| 2 | C1-C2-C4-C5 -63°; C7-C8-C9-O10 4°; C8-C9-C11-C12 63° | 0.27 |
| 3 | C1-C2-C4-C5 -120°; C7-C8-C9-O10 176°; C8-C9-C11-C12 -65° | 0.27 |
| 4 | C1-C2-C4-C5 61°; C7-C8-C9-O10 176°; C8-C9-C11-C12 -65° | 0.30 |
| 5 | C1-C2-C4-C5 -118°; C7-C8-C9-O10 180°; C8-C9-C11-C12 -180° | 0.77 |